# Vibrations (computed, isolated molecules, harmonic)

## COC[C@@H]1CC[C@H]1[C@@H]1CO1, C8H14O2

Harmonic vibrations (cm^-1): 62, 89, 94, 109, 160, 203, 219, 238, 323, 393, 412, 469, 607, 630, 749, 829, 837, 899, 924, 937, 958, 974, 994, 1048, 1087, 1102, 1128, 1142, 1153, 1170, 1178, 1181, 1191, 1226, 1232, 1243, 1258, 1269, 1274, 1291, 1305, 1339, 1397, 1431, 1448, 1481, 1486, 1500, 1508, 1512, 1525, 1541, 2959, 2994, 2995, 3041, 3050, 3053, 3068, 3080, 3113, 3118, 3119, 3133, 3138, 3218
Zero-point energy: 132.7 kcal/mol
Entropy at 298.15 K (vibrations below 60 cm^-1 counted as 60): 423.1 J/(mol K)
Rotational constants (GHz): 1.724, 1.036, 0.716

## OC[C@@H]1C[C@H]2C[C@@H]2CC[C@H]1/C=N/[C@]1(C(F)F)CCCCCSC1, C18H29F2NOS

Harmonic vibrations (cm^-1): 10, 36, 43, 70, 83, 91, 108, 110, 132, 150, 164, 185, 192, 211, 221, 228, 252, 273, 287, 294, 301, 317, 332, 357, 361, 373, 382, 386, 398, 440, 452, 469, 482, 510, 519, 540, 563, 620, 650, 686, 746, 768, 778, 791, 813, 830, 840, 844, 865, 880, 889, 912, 914, 933, 952, 965, 978, 991, 1008, 1031, 1036, 1042, 1054, 1057, 1069, 1087, 1089, 1096, 1098, 1117, 1123, 1129, 1130, 1146, 1149, 1159, 1170, 1183, 1201, 1224, 1229, 1245, 1252, 1257, 1264, 1266, 1277, 1281, 1293, 1296, 1297, 1322, 1322, 1328, 1337, 1348, 1351, 1360, 1373, 1384, 1386, 1392, 1393, 1396, 1406, 1414, 1417, 1444, 1460, 1461, 1465, 1485, 1488, 1491, 1498, 1502, 1510, 1516, 1518, 1522, 1699, 3007, 3007, 3024, 3025, 3027, 3031, 3038, 3044, 3046, 3056, 3056, 3058, 3061, 3064, 3068, 3073, 3074, 3074, 3084, 3094, 3098, 3100, 3111, 3120, 3129, 3135, 3143, 3224, 3857
Zero-point energy: 284.8 kcal/mol
Entropy at 298.15 K (vibrations below 60 cm^-1 counted as 60): 656.4 J/(mol K)
Rotational constants (GHz): 0.418, 0.129, 0.111

## C=C(C)/N=C/C=C\F, C6H8FN

Harmonic vibrations (cm^-1): 54, 107, 138, 181, 194, 253, 342, 432, 462, 549, 563, 697, 763, 807, 872, 889, 940, 981, 1005, 1011, 1032, 1075, 1183, 1246, 1298, 1356, 1408, 1437, 1441, 1484, 1499, 1658, 1677, 1708, 3043, 3076, 3110, 3143, 3158, 3214, 3237, 3252
Zero-point energy: 80.0 kcal/mol
Entropy at 298.15 K (vibrations below 60 cm^-1 counted as 60): 382.9 J/(mol K)
Rotational constants (GHz): 5.380, 0.858, 0.792

## Fc1ccc(/C=C/C=N\c2ccccc2)cc1, C15H12FN

Harmonic vibrations (cm^-1): 18, 24, 37, 59, 106, 138, 182, 219, 270, 284, 356, 389, 412, 420, 423, 490, 511, 518, 558, 574, 626, 643, 675, 710, 724, 776, 803, 812, 826, 837, 851, 872, 878, 922, 958, 964, 977, 983, 1000, 1006, 1016, 1032, 1046, 1096, 1114, 1151, 1170, 1179, 1187, 1219, 1232, 1274, 1283, 1312, 1324, 1328, 1345, 1350, 1419, 1450, 1482, 1523, 1551, 1626, 1633, 1645, 1652, 1662, 1681, 3107, 3137, 3179, 3184, 3186, 3190, 3194, 3200, 3202, 3210, 3218, 3218
Zero-point energy: 143.0 kcal/mol
Entropy at 298.15 K (vibrations below 60 cm^-1 counted as 60): 501.1 J/(mol K)
Rotational constants (GHz): 1.027, 0.183, 0.163

## NS(=O)(=O)[C@@H]1SC[C@@H]2CC[C@@H]21, C6H11NO2S2

Harmonic vibrations (cm^-1): 62, 78, 138, 189, 203, 227, 261, 309, 326, 369, 416, 459, 499, 547, 603, 630, 691, 724, 748, 784, 821, 843, 878, 908, 938, 957, 961, 1030, 1058, 1087, 1101, 1125, 1146, 1181, 1195, 1223, 1240, 1248, 1262, 1282, 1285, 1290, 1345, 1360, 1396, 1481, 1490, 1508, 1584, 3063, 3070, 3089, 3099, 3103, 3114, 3124, 3133, 3167, 3541, 3657
Zero-point energy: 111.0 kcal/mol
Entropy at 298.15 K (vibrations below 60 cm^-1 counted as 60): 425.2 J/(mol K)
Rotational constants (GHz): 1.426, 0.800, 0.618